**Calculated bond strengths (isolated molecules, 298.15 K, ±0.4 kcal/mol)**

CCCC#CCF:

bond	radicals formed	bond dissociation enthalpy (kcal/mol)
C-C	ethyl radical ([CH2]C) + [CH2]C#CCF	78.3
C-H	CCCC#C[CH]F + hydrogen atom ([H])	88.7
C-H	CC[CH]C#CCF + hydrogen atom ([H])	89.1
C-C	methyl radical ([CH3]) + [CH2]CC#CCF	90.7
C-F	[CH2]C#CCCC + fluorine atom ([F])	97.9
C-H	C[CH]CC#CCF + hydrogen atom ([H])	100.0
C-H	[CH2]CCC#CCF + hydrogen atom ([H])	101.8
C-C	[C]#CCCC + [CH2]F	123.0
C-C	[CH2]CC + [C]#CCF	125.9

CC=NCC(N)=O:

bond	radicals formed	bond dissociation enthalpy (kcal/mol)
C-N	CC=[N] + [CH2]C(N)=O	73.5
C-C	[CH2]N=CC + N[C]=O	77.5
C-H	CC=N[CH]C(N)=O + hydrogen atom ([H])	84.0
C-H	[CH2]C=NCC(N)=O + hydrogen atom ([H])	91.0
C-C	methyl radical ([CH3]) + [CH]=NCC(N)=O	92.6
C-H	C[C]=NCC(N)=O + hydrogen atom ([H])	98.0
C-N	CC=NC[C]=O + amino radical ([NH2])	102.3
N-H	CC=NCC([NH])=O + hydrogen atom ([H])	116.1

[N-]=[N+]=CCBr:

bond	radicals formed	bond dissociation enthalpy (kcal/mol)
C-Br	[CH2]C=[N+]=[N-] + bromine atom ([Br])	53.5
C-H	[N-]=[N+]=C[CH]Br + hydrogen atom ([H])	78.7
C-C	[CH]=[N+]=[N-] + [CH2]Br	86.9
C-H	[N-]=[N+]=[C]CBr + hydrogen atom ([H])	97.7

NC(C=O)C(=O)NCO:

bond	radicals formed	bond dissociation enthalpy (kcal/mol)
C-C	N[CH]C=O + O=[C]NCO	66.9
C-C	N[CH]C(=O)NCO + formyl radical ([CH]=O)	71.0
C-H	N[C](C=O)C(=O)NCO + hydrogen atom ([H])	71.6
C-N	amino radical ([NH2]) + O=C[CH]C(=O)NCO	79.4
C-O	[CH2]NC(=O)C(N)C=O + hydroxyl radical ([OH])	91.8
C-H	NC(C=O)C(=O)N[CH]O + hydrogen atom ([H])	91.9
C-H	NC([C]=O)C(=O)NCO + hydrogen atom ([H])	93.2
N-H	[NH]C(C=O)C(=O)NCO + hydrogen atom ([H])	102.2
C-N	NC([C]=O)C=O + [NH]CO	102.4
C-N	[NH]C(=O)C(N)C=O + [CH2]O	102.9
O-H	NC(C=O)C(=O)NC[O] + hydrogen atom ([H])	107.3
N-H	NC(C=O)C(=O)[N]CO + hydrogen atom ([H])	113.8

CC#Cc1cnco1:

bond	radicals formed	bond dissociation enthalpy (kcal/mol)
C-H	[CH2]C#Cc1cnco1 + hydrogen atom ([H])	88.1
C-H	CC#Cc1cn[c]o1 + hydrogen atom ([H])	118.6
C-H	CC#Cc1[c]nco1 + hydrogen atom ([H])	119.5
C-C	methyl radical ([CH3]) + [C]#Cc1cnco1	121.6
C-C	[C]#CC + [c]1cnco1	148.2

Clc1ncsn1:

bond	radicals formed	bond dissociation enthalpy (kcal/mol)
C-Cl	chlorine atom ([Cl]) + [c]1ncsn1	95.6
C-H	Clc1n[c]sn1 + hydrogen atom ([H])	113.4

CSC=COP(=O)(O)O:

bond	radicals formed	bond dissociation enthalpy (kcal/mol)
C-S	methyl radical ([CH3]) + O=P(O)(O)OC=C[S]	65.1
O-P	CSC=C[O] + O=[P](O)O	78.8
C-S	C[S] + [CH]=COP(=O)(O)O	87.4
C-H	[CH2]SC=COP(=O)(O)O + hydrogen atom ([H])	94.0
O-H	CSC=COP([O])(=O)O + hydrogen atom ([H])	96.0
C-H	CS[C]=COP(=O)(O)O + hydrogen atom ([H])	103.3
C-O	[CH]=CSC + [O]P(=O)(O)O	104.1
C-H	CSC=[C]OP(=O)(O)O + hydrogen atom ([H])	112.3
O-P	CSC=CO[P](=O)O + hydroxyl radical ([OH])	122.9